# Computed vibrations of CP(C)[C@@H]1C[C@@H]2CCCOO[C@@]2(C(N)=O)C1, C11H20NO3P (gas phase, harmonic)

Frequencies (harmonic, cm-1): 42, 60, 79, 91, 108, 147, 168, 190, 196, 203, 222, 248, 254, 283, 294, 315, 337, 352, 399, 433, 447, 462, 484, 547, 562, 593, 597, 655, 684, 706, 725, 735, 773, 788, 817, 824, 861, 874, 876, 912, 932, 957, 969, 987, 1009, 1020, 1060, 1076, 1083, 1110, 1114, 1126, 1148, 1166, 1196, 1220, 1257, 1268, 1277, 1296, 1305, 1317, 1320, 1324, 1336, 1358, 1362, 1386, 1398, 1402, 1424, 1460, 1467, 1476, 1479, 1487, 1495, 1497, 1500, 1515, 1614, 1757, 2994, 3024, 3028, 3030, 3033, 3052, 3059, 3062, 3065, 3079, 3108, 3110, 3110, 3112, 3117, 3120, 3122, 3136, 3595, 3729
Zero-point energy: 8.367 eV
Entropy at 298.15 K (vibrations below 60 cm^-1 counted as 60): 540.6 J/(mol K)
Rotational constants (GHz): 0.900, 0.320, 0.299